## Computed enthalpies of isomers (isolated molecules, 298.15 K, ±0.3 kcal/mol)

### C11H13FO

| isomer | relative enthalpy (kcal/mol) |
| --- | --- |
| CCC/C(O)=C/c1ccc(F)cc1 | 0.0 |
| CCC/C(O)=C\c1ccc(F)cc1 | 1.8 |

### C15H16FNO4

| isomer | relative enthalpy (kcal/mol) |
| --- | --- |
| C=C(CO)c1c(F)ccnc1C(=O)[C@H]1C[C@@H](C(=O)OC)C1 | 0.0 |
| C=C(CO)c1c(F)ccnc1C(=O)[C@H]1C[C@H](C(=O)OC)C1 | 1.3 |